**Computed conformers (gas phase, atoms numbered as in the SMILES, hydrogens last, from a machine-learned potential, ±0.4 kJ/mol)**

**N/C=C/C=C\C=C\S**

conformer	shape	energy above the lowest (kJ/mol)
1	H9-N1-C2-C3 19°; C2-C3-C4-C5 179°; C4-C5-C6-C7 -179°; C6-C7-S8-H17 1°	0.0
2	H9-N1-C2-C3 -152°; C2-C3-C4-C5 -180°; C4-C5-C6-C7 179°; C6-C7-S8-H17 179°	1.0
3	H9-N1-C2-C3 -19°; C2-C3-C4-C5 177°; C4-C5-C6-C7 -39°; C6-C7-S8-H17 148°	12.3
4	H9-N1-C2-C3 -18°; C2-C3-C4-C5 -177°; C4-C5-C6-C7 39°; C6-C7-S8-H17 4°	12.7
5	H9-N1-C2-C3 148°; C2-C3-C4-C5 -38°; C4-C5-C6-C7 173°; C6-C7-S8-H17 -173°	14.0

**N/C=C/C=C\C=C/[N+](=O)[O-]**

conformer	shape	energy above the lowest (kJ/mol)
1	H11-N1-C2-C3 17°; C2-C3-C4-C5 -180°; C4-C5-C6-C7 180°; C6-C7-N8-O9 1°	0.0
2	H11-N1-C2-C3 151°; C2-C3-C4-C5 -36°; C4-C5-C6-C7 167°; C6-C7-N8-O9 179°	12.2
3	H11-N1-C2-C3 -163°; C2-C3-C4-C5 -36°; C4-C5-C6-C7 167°; C6-C7-N8-O9 177°	14.1
4	H11-N1-C2-C3 -19°; C2-C3-C4-C5 -175°; C4-C5-C6-C7 41°; C6-C7-N8-O9 -148°	19.5

**N/C=C/C=C\C=C\[N+](=O)[O-]**

conformer	shape	energy above the lowest (kJ/mol)
1	H11-N1-C2-C3 -17°; C2-C3-C4-C5 -180°; C4-C5-C6-C7 180°; C6-C7-N8-O9 180°	0.0
2	H11-N1-C2-C3 -16°; C2-C3-C4-C5 -178°; C4-C5-C6-C7 29°; C6-C7-N8-O9 4°	14.3
3	H11-N1-C2-C3 -154°; C2-C3-C4-C5 34°; C4-C5-C6-C7 -170°; C6-C7-N8-O9 -1°	14.5